# Conformers of C=CC/C(F)=N/C, calculated (isolated molecules, atoms numbered as in the SMILES, hydrogens last, ±0.4 kJ/mol)

| conformer | shape | energy above the lowest (kJ/mol) |
| --- | --- | --- |
| 1 | C1-C2-C3-C4 120°; C2-C3-C4-F5 63° | 0.00 |
| 2 | C1-C2-C3-C4 -119°; C2-C3-C4-F5 67° | 0.30 |
| 3 | C1-C2-C3-C4 119°; C2-C3-C4-F5 60° | 0.94 |
| 4 | C1-C2-C3-C4 -6°; C2-C3-C4-F5 -72° | 3.20 |